## Bonds broken and formed (calculated, isolated molecules, 298.15 K, bond dissociation enthalpies in kJ/mol, ±2 kJ/mol)

CN(C)CC#CCBr + O -> CN(C)CO + C#CCBr; broken C-C in CN(C)CC#CCBr 490, O-H in O 496; formed C-O in CN(C)CO 377, C-H in C#CCBr 560; ΔH 986 - 937 = 49 kJ/mol